Calculated proton affinities (isolated molecules, 298.15 K, from a machine-learned potential, ±2 kJ/mol)

C#Cc1cc(SC)c(C(=O)O)o1

ion formed: atom, proton affinity (kJ/mol)
C#Cc1cc(SC)c(C(O)=[OH+])o1: O, 877
C#Cc1cc([SH+]C)c(C(=O)O)o1: S, 843

COC(=O)C(=O)CC(=O)CO

COC(=O)C(=O)CC(=[OH+])CO: O, 842
COC(=[OH+])C(=O)CC(=O)CO: O, 842
COC(=O)C(=O)CC(=O)C[OH2+]: O, 797
C[OH+]C(=O)C(=O)CC(=O)CO: O, 748

NC(CO)C(=O)OCCl

[NH3+]C(CO)C(=O)OCCl: N, 911

OC(CBr)CC1CC1

[OH2+]C(CBr)CC1CC1: O, 819

CC(=O)c1cccc(NC(=O)CCN)c1

CC(=O)c1cccc(NC(=O)CC[NH3+])c1: N, 950
CC(=O)c1cccc(NC(=[OH+])CCN)c1: O, 946
CC(=[OH+])c1cccc(NC(=O)CCN)c1: O, 892

CN(CCF)C(=O)CBr

CN(CCF)C(=[OH+])CBr: O, 895

CCCC(N)(C#N)CCl

CCCC([NH3+])(C#N)CCl: N, 860
CCCC(N)(C#[NH+])CCl: N, 805

CSCC=CS

C[SH+]CC=CS: S, 843
CSCC=C[SH2+]: S, 793

NCc1ccc2nc(-c3ccccc3)[nH]c2c1

NCc1ccc2[nH+]c(-c3ccccc3)[nH]c2c1: N, 991
[NH3+]Cc1ccc2nc(-c3ccccc3)[nH]c2c1: N, 938

CN(C[N+](=O)[O-])c1ccco1

C[NH+](C[N+](=O)[O-])c1ccco1: N, 843